Reaction energies, computed (isolated molecules, 298.15 K, machine-learned potential, ±0.7 kcal/mol)

reaction	type	reaction enthalpy (kcal/mol)
C=CC(OC(C)=O)C(C)=O + O → CC(=O)OC(CCO)C(C)=O	addition of water to the C=C bond	-10.8
C=CC(OC(C)=O)C(C)=O + NO → C=CC(OC(C)=O)C(C)=NO + O	oxime formation	-10.2
C=CC(OC(C)=O)C(C)=O + C → C=CCOC(C)=O + CC(C)=O	exchange of groups with methane	3.9
C=CC(OC(C)=O)C(C)=O + O → C=CC(OC(C)=O)C(C)(O)O	hydration of the carbonyl group	-7.6
C=CC(OC(C)=O)C(C)=O + Cl → CC(=O)OC(CCCl)C(C)=O	addition of hydrogen chloride to the C=C bond	-15.1
C=CC(OC(C)=O)C(C)=O + O → CC(=O)OC(C(C)=O)C(C)O	addition of water to the C=C bond	-13.9
C=CC(OC(C)=O)C(C)=O + Br → CC(=O)OC(CCBr)C(C)=O	addition of hydrogen bromide to the C=C bond	-18.4
C=CC(OC(C)=O)C(C)=O + [H][H] → CCC(OC(C)=O)C(C)=O	hydrogenation of the C=C bond	-31.4
C=CC(OC(C)=O)C1CC1 + C=CC=C → CC(=O)OC(C1CC=CCC1)C1CC1	Diels-Alder reaction with 1,3-butadiene	-40.8
C=CC(OC(C)=O)C1CC1 + O → C=CC(O)C1CC1 + CC(=O)O	hydrolysis of the C(=O)-O bond	3.4
C=CC(OC(C)=O)C1CC1 + ClCl → C=CC(OC(C)=O)C1(Cl)CC1 + Cl	chlorination of a saturated carbon	-29.0
C=CC(OC(C)=O)C1CC1 + BrBr → CC(=O)OC(C(Br)CBr)C1CC1	addition of bromine to the C=C bond	-30.0
C=CC(OC(C)=O)C1CC1 + [H][H] → C=CC(OC(C)=O)C(C)C	opening of the three-membered ring with hydrogen	-37.3
C=CC(OC(C)=O)C1CC1 + ClCl → C=CC(OC(=O)CCl)C1CC1 + Cl	chlorination of a saturated carbon	-23.1
C=CC(OC(C)=O)C1CC1 + [H][H] → CCC(OC(C)=O)C1CC1	hydrogenation of the C=C bond	-31.4
C=CC(OC(C)=O)C1CC1 + [H][H] → C=CC(CCC)OC(C)=O	opening of the three-membered ring with hydrogen	-36.0
C=CC(OC(C)=O)C1CO1 + BrBr → CC(=O)OC(C(Br)CBr)C1CO1	addition of bromine to the C=C bond	-28.4
C=CC(OC(C)=O)C1CO1 + O → CC(=O)OC(CCO)C1CO1	addition of water to the C=C bond	-12.8
C=CC(OC(C)=O)C1CO1 + O → CC(=O)OC(C(C)O)C1CO1	addition of water to the C=C bond	-13.8
C=CC(OC(C)=O)C1CO1 + C → C=C + CC(=O)OC(C)C1CO1	exchange of groups with methane	3.0
C=CC(OC(C)=O)C1CO1 + C → C=CC + CC(=O)OCC1CO1	exchange of groups with methane	4.8
C=CC(OC(C)=O)C1CO1 + [H][H] → CCC(OC(C)=O)C1CO1	hydrogenation of the C=C bond	-31.6
C=CC(OC(C)=O)C1CO1 + Cl → CC(=O)OC(C(C)Cl)C1CO1	addition of hydrogen chloride to the C=C bond	-17.7
C=CC(OC(C)=O)C1CO1 + ClCl → C=CC(Cl)(OC(C)=O)C1CO1 + Cl	chlorination of a saturated carbon	-26.4
C=CC(OC(C)=O)OC(=O)CCC(=O)O + O → CC(=O)OC(OC(=O)CCC(=O)O)C(C)O	addition of water to the C=C bond	-12.3
C=CC(OC(C)=O)OC(=O)CCC(=O)O → C=CC(OC(C)=O)OC(=O)CC + O=C=O	loss of carbon dioxide	-6.4
C=CC(OC(C)=O)OC(=O)CCC(=O)O + O → CC(=O)OC(CCO)OC(=O)CCC(=O)O	addition of water to the C=C bond	-13.6
C=CC(OC(C)=O)OC(=O)CCC(=O)O + CO → C=CC(OC(C)=O)OC(=O)CCC(=O)OC + O	esterification with methanol	-5.3
C=CC(OC(C)=O)OC(=O)CCC(=O)O + Cl → CC(=O)OC(OC(=O)CCC(=O)O)C(C)Cl	addition of hydrogen chloride to the C=C bond	-19.1
C=CC(OC(C)=O)OC(=O)CCC(=O)O + Br → CC(=O)OC(OC(=O)CCC(=O)O)C(C)Br	addition of hydrogen bromide to the C=C bond	-20.1
C=CC(OC(C)=O)OC(=O)CCC(=O)O + ClCl → C=CC(OC(C)=O)OC(=O)C(Cl)CC(=O)O + Cl	chlorination of a saturated carbon	-25.4
C=CC(OC(C)=O)OC(=O)CCC(=O)O + C → C=C + CC(=O)OC(C)OC(=O)CCC(=O)O	exchange of groups with methane	0.3
C=CC(OC(C)=O)OC(F)(F)F + Br → CC(=O)OC(CCBr)OC(F)(F)F	addition of hydrogen bromide to the C=C bond	-19.3
C=CC(OC(C)=O)OC(F)(F)F + BrBr → CC(=O)OC(OC(F)(F)F)C(Br)CBr	addition of bromine to the C=C bond	-27.6
C=CC(OC(C)=O)OC(F)(F)F + Cl → CC(=O)OC(OC(F)(F)F)C(C)Cl	addition of hydrogen chloride to the C=C bond	-17.9
C=CC(OC(C)=O)OC(F)(F)F + Br → CC(=O)OC(OC(F)(F)F)C(C)Br	addition of hydrogen bromide to the C=C bond	-19.7
C=CC(OC(C)=O)OC(F)(F)F + C=CC=C → CC(=O)OC(OC(F)(F)F)C1CC=CCC1	Diels-Alder reaction with 1,3-butadiene	-43.1
C=CC(OC(C)=O)OC(F)(F)F + O → C=CC(O)OC(F)(F)F + CC(=O)O	hydrolysis of the C(=O)-O bond	-0.5
C=CC(OC(C)=O)OC(F)(F)F + O → CC(=O)OC(CCO)OC(F)(F)F	addition of water to the C=C bond	-11.7
C=CC(OC(C)=O)OC(F)(F)F + C → C=CC + CC(=O)OCOC(F)(F)F	exchange of groups with methane	5.0
C=CC(OC(C)=O)Oc1ccccc1 + Cl → CC(=O)OC(CCCl)Oc1ccccc1	addition of hydrogen chloride to the C=C bond	-16.3
C=CC(OC(C)=O)Oc1ccccc1 + BrBr → CC(=O)OC(Oc1ccccc1)C(Br)CBr	addition of bromine to the C=C bond	-28.4
C=CC(OC(C)=O)Oc1ccccc1 + Cl → CC(=O)OC(Oc1ccccc1)C(C)Cl	addition of hydrogen chloride to the C=C bond	-18.1
C=CC(OC(C)=O)Oc1ccccc1 + Br → CC(=O)OC(CCBr)Oc1ccccc1	addition of hydrogen bromide to the C=C bond	-19.1
C=CC(OC(C)=O)Oc1ccccc1 + ClCl → C=CC(OC(=O)CCl)Oc1ccccc1 + Cl	chlorination of a saturated carbon	-22.3
C=CC(OC(C)=O)Oc1ccccc1 + O → C=CC(O)Oc1ccccc1 + CC(=O)O	hydrolysis of the C(=O)-O bond	0.4
C=CC(OC(C)=O)Oc1ccccc1 + C → C=CC + CC(=O)OCOc1ccccc1	exchange of groups with methane	5.6
C=CC(OC(C)=O)Oc1ccccc1 + ClCl → C=CC(OC(C)=O)Oc1ccccc1Cl + Cl	chlorination of the aromatic ring	-27.5
C=CC(OC(C)=O)SC + Cl → CSC(OC(C)=O)C(C)Cl	addition of hydrogen chloride to the C=C bond	-17.1
C=CC(OC(C)=O)SC + Cl → CSC(CCCl)OC(C)=O	addition of hydrogen chloride to the C=C bond	-15.1
C=CC(OC(C)=O)SC + C=CC=C → CSC(OC(C)=O)C1CC=CCC1	Diels-Alder reaction with 1,3-butadiene	-41.1
C=CC(OC(C)=O)SC + C → C=C + CSC(C)OC(C)=O	exchange of groups with methane	3.6
C=CC(OC(C)=O)SC + Br → CSC(OC(C)=O)C(C)Br	addition of hydrogen bromide to the C=C bond	-19.5
C=CC(OC(C)=O)SC + OO → C=CC(OC(C)=O)S(C)=O + O	oxidation of the sulfur atom with hydrogen peroxide	-50.5
C=CC(OC(C)=O)SC + C → C=CC + CSCOC(C)=O	exchange of groups with methane	4.5
C=CC(OC(C)=O)SC + [H][H] → CCC(OC(C)=O)SC	hydrogenation of the C=C bond	-31.5
C=CC(OC(C)=O)[N+](=O)[O-] + 3 [H][H] → C=CC(N)OC(C)=O + 2 O	reduction of the nitro group with hydrogen	-111.7
C=CC(OC(C)=O)[N+](=O)[O-] + O → CC(=O)OC(CCO)[N+](=O)[O-]	addition of water to the C=C bond	-11.2
C=CC(OC(C)=O)[N+](=O)[O-] + [H][H] → CCC(OC(C)=O)[N+](=O)[O-]	hydrogenation of the C=C bond	-33.4
C=CC(OC(C)=O)[N+](=O)[O-] + Cl → CC(=O)OC(CCCl)[N+](=O)[O-]	addition of hydrogen chloride to the C=C bond	-16.6
C=CC(OC(C)=O)[N+](=O)[O-] + Cl → CC(=O)OC(C(C)Cl)[N+](=O)[O-]	addition of hydrogen chloride to the C=C bond	-16.8
C=CC(OC(C)=O)[N+](=O)[O-] + C → C=CC(OC=O)[N+](=O)[O-] + CC	exchange of groups with methane	11.3
C=CC(OC(C)=O)[N+](=O)[O-] + O → C=CC(O)[N+](=O)[O-] + CC(=O)O	hydrolysis of the C(=O)-O bond	-0.7
C=CC(OC(C)=O)[N+](=O)[O-] + ClCl → C=CC(OC(=O)CCl)[N+](=O)[O-] + Cl	chlorination of a saturated carbon	-22.0
C=CC(OC(C)=O)[Si](C)(C)C + Br → CC(=O)OC(CCBr)[Si](C)(C)C	addition of hydrogen bromide to the C=C bond	-16.9
C=CC(OC(C)=O)[Si](C)(C)C + BrBr → CC(=O)OC(C(Br)CBr)[Si](C)(C)C	addition of bromine to the C=C bond	-27.3
C=CC(OC(C)=O)[Si](C)(C)C + ClCl → C=CC(Cl)(OC(C)=O)[Si](C)(C)C + Cl	chlorination of a saturated carbon	-28.8
C=CC(OC(C)=O)[Si](C)(C)C + O → CC(=O)OC(C(C)O)[Si](C)(C)C	addition of water to the C=C bond	-12.4
C=CC(OC(C)=O)[Si](C)(C)C + ClCl → C=CC(OC(=O)CCl)[Si](C)(C)C + Cl	chlorination of a saturated carbon	-23.6
C=CC(OC(C)=O)[Si](C)(C)C + Br → CC(=O)OC(C(C)Br)[Si](C)(C)C	addition of hydrogen bromide to the C=C bond	-18.3
C=CC(OC(C)=O)[Si](C)(C)C + [H][H] → CCC(OC(C)=O)[Si](C)(C)C	hydrogenation of the C=C bond	-30.0
C=CC(OC(C)=O)[Si](C)(C)C + C → C=CC + CC(=O)OC[Si](C)(C)C	exchange of groups with methane	4.9
C=CC(OC(C)=O)c1ccc(C(F)(F)F)cc1 + [H][H] → CCC(OC(C)=O)c1ccc(C(F)(F)F)cc1	hydrogenation of the C=C bond	-32.0
C=CC(OC(C)=O)c1ccc(C(F)(F)F)cc1 + O → CC(=O)OC(c1ccc(C(F)(F)F)cc1)C(C)O	addition of water to the C=C bond	-13.7
C=CC(OC(C)=O)c1ccc(C(F)(F)F)cc1 + ClCl → C=CC(OC(C)=O)c1ccc(C(F)(F)F)c(Cl)c1 + Cl	chlorination of the aromatic ring	-26.1
C=CC(OC(C)=O)c1ccc(C(F)(F)F)cc1 + C → C=CCOC(C)=O + Cc1ccc(C(F)(F)F)cc1	exchange of groups with methane	4.5
C=CC(OC(C)=O)c1ccc(C(F)(F)F)cc1 + ClCl → C=CC(OC(C)=O)c1ccc(C(F)(F)F)cc1Cl + Cl	chlorination of the aromatic ring	-27.9
C=CC(OC(C)=O)c1ccc(C(F)(F)F)cc1 + BrBr → CC(=O)OC(c1ccc(C(F)(F)F)cc1)C(Br)CBr	addition of bromine to the C=C bond	-29.2
C=CC(OC(C)=O)c1ccc(C(F)(F)F)cc1 + Cl → CC(=O)OC(CCCl)c1ccc(C(F)(F)F)cc1	addition of hydrogen chloride to the C=C bond	-16.4
C=CC(OC(C)=O)c1ccc(C(F)(F)F)cc1 + Br → CC(=O)OC(CCBr)c1ccc(C(F)(F)F)cc1	addition of hydrogen bromide to the C=C bond	-18.7
C=CC(OC(C)=O)c1ccc(Cl)cc1 + ClCl → C=CC(OC(=O)CCl)c1ccc(Cl)cc1 + Cl	chlorination of a saturated carbon	-22.9
C=CC(OC(C)=O)c1ccc(Cl)cc1 + ClCl → C=CC(Cl)(OC(C)=O)c1ccc(Cl)cc1 + Cl	chlorination of a saturated carbon	-25.7
C=CC(OC(C)=O)c1ccc(Cl)cc1 + C → C=CC(OC=O)c1ccc(Cl)cc1 + CC	exchange of groups with methane	10.2
C=CC(OC(C)=O)c1ccc(Cl)cc1 + ClCl → C=CC(OC(C)=O)c1ccc(Cl)cc1Cl + Cl	chlorination of the aromatic ring	-28.0
C=CC(OC(C)=O)c1ccc(Cl)cc1 + C=CC=C → CC(=O)OC(c1ccc(Cl)cc1)C1CC=CCC1	Diels-Alder reaction with 1,3-butadiene	-41.6
C=CC(OC(C)=O)c1ccc(Cl)cc1 + O → CC(=O)OC(c1ccc(Cl)cc1)C(C)O	addition of water to the C=C bond	-14.7
C=CC(OC(C)=O)c1ccc(Cl)cc1 + BrBr → CC(=O)OC(c1ccc(Cl)cc1)C(Br)CBr	addition of bromine to the C=C bond	-29.2
C=CC(OC(C)=O)c1ccc(Cl)cc1 + O[N+](=O)[O-] → C=CC(OC(C)=O)c1ccc(Cl)c([N+](=O)[O-])c1 + O	nitration of the aromatic ring with nitric acid	-23.3
C=CC(OC(C)=O)c1ccc(F)cc1 + O[N+](=O)[O-] → C=CC(OC(C)=O)c1ccc(F)cc1[N+](=O)[O-] + O	nitration of the aromatic ring with nitric acid	-25.6
C=CC(OC(C)=O)c1ccc(F)cc1 + Cl → CC(=O)OC(c1ccc(F)cc1)C(C)Cl	addition of hydrogen chloride to the C=C bond	-17.7
C=CC(OC(C)=O)c1ccc(F)cc1 + C → C=C + CC(=O)OC(C)c1ccc(F)cc1	exchange of groups with methane	3.6
C=CC(OC(C)=O)c1ccc(F)cc1 + [H][H] → CCC(OC(C)=O)c1ccc(F)cc1	hydrogenation of the C=C bond	-31.8
C=CC(OC(C)=O)c1ccc(F)cc1 + O → CC(=O)OC(c1ccc(F)cc1)C(C)O	addition of water to the C=C bond	-14.6
C=CC(OC(C)=O)c1ccc(F)cc1 + Br → CC(=O)OC(CCBr)c1ccc(F)cc1	addition of hydrogen bromide to the C=C bond	-18.6
C=CC(OC(C)=O)c1ccc(F)cc1 + O → C=CC(O)c1ccc(F)cc1 + CC(=O)O	hydrolysis of the C(=O)-O bond	3.4
C=CC(OC(C)=O)c1ccc(F)cc1 + C → C=CCOC(C)=O + Cc1ccc(F)cc1	exchange of groups with methane	5.2